Vibrations, calculated (isolated molecules, harmonic)

Cl[C@H]1N[C@H]1c1cccs1, C6H6ClNS

Harmonic vibrations (cm^-1): 37, 85, 162, 218, 364, 414, 443, 531, 576, 623, 664, 712, 741, 768, 840, 872, 900, 901, 914, 931, 1058, 1077, 1100, 1157, 1184, 1214, 1251, 1279, 1350, 1374, 1435, 1490, 1584, 3141, 3185, 3208, 3225, 3253, 3537
Zero-point energy: 68.3 kcal/mol
Entropy at 298.15 K (vibrations below 60 cm^-1 counted as 60): 378.4 J/(mol K)
Rotational constants (GHz): 2.286, 0.818, 0.789

Cl[C@H]1N[C@@H]1c1cccs1, C6H6ClNS

Harmonic vibrations (cm^-1): 49, 95, 123, 236, 308, 352, 436, 513, 582, 631, 679, 712, 759, 766, 831, 866, 873, 907, 916, 1012, 1060, 1085, 1102, 1125, 1179, 1230, 1254, 1281, 1304, 1370, 1433, 1492, 1587, 3162, 3197, 3210, 3226, 3254, 3532
Zero-point energy: 68.2 kcal/mol
Entropy at 298.15 K (vibrations below 60 cm^-1 counted as 60): 382.3 J/(mol K)
Rotational constants (GHz): 3.471, 0.601, 0.545

ClC[C@H]1N[C@H]1C1CC1, C6H10ClN

Harmonic vibrations (cm^-1): 50, 86, 170, 182, 262, 326, 385, 510, 582, 753, 762, 799, 820, 840, 894, 920, 959, 969, 1000, 1014, 1055, 1090, 1123, 1135, 1152, 1159, 1199, 1212, 1234, 1264, 1278, 1298, 1392, 1438, 1466, 1487, 1498, 1516, 3106, 3131, 3144, 3150, 3152, 3167, 3186, 3234, 3248, 3531
Zero-point energy: 96.3 kcal/mol
Entropy at 298.15 K (vibrations below 60 cm^-1 counted as 60): 376.7 J/(mol K)
Rotational constants (GHz): 2.935, 1.071, 0.905

ClC[C@H]1N[C@@H]1CCl, C4H7Cl2N

Harmonic vibrations (cm^-1): 65, 82, 156, 192, 279, 369, 424, 562, 716, 760, 810, 859, 910, 945, 986, 1049, 1080, 1135, 1162, 1175, 1234, 1273, 1278, 1304, 1330, 1369, 1488, 1495, 1510, 3088, 3098, 3135, 3148, 3159, 3175, 3494
Zero-point energy: 69.0 kcal/mol
Entropy at 298.15 K (vibrations below 60 cm^-1 counted as 60): 371.7 J/(mol K)
Rotational constants (GHz): 3.589, 0.808, 0.746

ClC[C@H]1N[C@H]1c1ccncc1, C8H9ClN2

Harmonic vibrations (cm^-1): 34, 45, 114, 154, 233, 261, 360, 386, 424, 455, 544, 626, 676, 751, 768, 787, 819, 846, 896, 920, 944, 966, 986, 1007, 1008, 1023, 1088, 1102, 1111, 1148, 1173, 1217, 1238, 1250, 1272, 1286, 1292, 1357, 1418, 1442, 1475, 1497, 1535, 1608, 1651, 3100, 3145, 3155, 3169, 3172, 3174, 3192, 3210, 3539
Zero-point energy: 100.1 kcal/mol
Entropy at 298.15 K (vibrations below 60 cm^-1 counted as 60): 409.5 J/(mol K)
Rotational constants (GHz): 1.466, 0.690, 0.564

Clc1ccc([C@H]2N[C@H]2Oc2ccccc2)cc1, C14H12ClNO

Harmonic vibrations (cm^-1): 17, 34, 46, 69, 118, 154, 191, 241, 281, 317, 347, 385, 403, 416, 418, 487, 506, 516, 600, 619, 622, 640, 692, 702, 744, 763, 783, 819, 832, 839, 856, 862, 900, 942, 962, 971, 977, 988, 997, 1016, 1035, 1039, 1054, 1100, 1118, 1120, 1125, 1167, 1171, 1190, 1194, 1217, 1231, 1250, 1287, 1312, 1328, 1332, 1357, 1400, 1427, 1467, 1492, 1531, 1535, 1622, 1639, 1650, 1653, 3124, 3141, 3172, 3184, 3192, 3205, 3205, 3212, 3212, 3217, 3219, 3547
Zero-point energy: 142.6 kcal/mol
Entropy at 298.15 K (vibrations below 60 cm^-1 counted as 60): 495.9 J/(mol K)
Rotational constants (GHz): 0.563, 0.314, 0.241